Enthalpies of homolysis (calculated, isolated molecules, 298.15 K, from a machine-learned potential, ±0.4 kcal/mol)

**COCCC(N)=O**

bond	radicals formed	enthalpy of homolysis (kcal/mol)
C-O	methyl radical, [CH3] + NC(=O)CC[O]	84.7
C-C	[CH2]OC + [CH2]C(N)=O	85.0
C-O	methoxy radical, C[O] + [CH2]CC(N)=O	87.5
C-C	[CH2]COC + N[C]=O	89.5
C-H	CO[CH]CC(N)=O + hydrogen atom, [H]	95.6
C-H	[CH2]OCCC(N)=O + hydrogen atom, [H]	97.0
C-H	COC[CH]C(N)=O + hydrogen atom, [H]	97.1
C-N	COCC[C]=O + amino radical, [NH2]	100.5
N-H	COCCC([NH])=O + hydrogen atom, [H]	113.3

**COCCC1CC1**

bond	radicals formed	enthalpy of homolysis (kcal/mol)
C-O	methyl radical, [CH3] + [O]CCC1CC1	83.8
C-C	[CH2]OC + [CH2]C1CC1	83.9
C-O	methoxy radical, C[O] + [CH2]CC1CC1	86.0
C-H	CO[CH]CC1CC1 + hydrogen atom, [H]	95.5
C-H	[CH2]OCCC1CC1 + hydrogen atom, [H]	96.1
C-H	COC[CH]C1CC1 + hydrogen atom, [H]	98.0
C-C	[CH2]COC + [CH]1CC1	99.2
C-H	COCC[C]1CC1 + hydrogen atom, [H]	106.4
C-H	COCCC1[CH]C1 + hydrogen atom, [H]	108.8